Computed effects of one substituent (gas phase, 298.15 K, machine-learned potential, ±0.02 eV)

**Bond dissociation enthalpy**

| substituent | molecule | product | bond dissociation enthalpy (eV) |
| --- | --- | --- | --- |
| dimethylamino | CN(C)COc1cccc(C(N)=O)c1 | CN(C)COc1c[c]cc(C(N)=O)c1 + [H] | 4.887 |
| cyclopropyl | NC(=O)c1cccc(OCC2CC2)c1 | NC(=O)c1c[c]cc(OCC2CC2)c1 + [H] | 4.890 |
| tert-butyl | CC(C)(C)COc1cccc(C(N)=O)c1 | CC(C)(C)COc1c[c]cc(C(N)=O)c1 + [H] | 4.891 |
| ethyl | CCCOc1cccc(C(N)=O)c1 | CCCOc1c[c]cc(C(N)=O)c1 + [H] | 4.891 |
| hydroxy | NC(=O)c1cccc(OCO)c1 | NC(=O)c1c[c]cc(OCO)c1 + [H] | 4.893 |
| vinyl | C=CCOc1cccc(C(N)=O)c1 | C=CCOc1c[c]cc(C(N)=O)c1 + [H] | 4.894 |
| ethynyl | C#CCOc1cccc(C(N)=O)c1 | C#CCOc1c[c]cc(C(N)=O)c1 + [H] | 4.895 |
| hydroxymethyl | NC(=O)c1cccc(OCCO)c1 | NC(=O)c1c[c]cc(OCCO)c1 + [H] | 4.896 |
| mercapto | NC(=O)c1cccc(OCS)c1 | NC(=O)c1c[c]cc(OCS)c1 + [H] | 4.898 |
| methylsulfonyl | CS(=O)(=O)COc1cccc(C(N)=O)c1 | CS(=O)(=O)COc1c[c]cc(C(N)=O)c1 + [H] | 4.902 |
| chloro | NC(=O)c1cccc(OCCl)c1 | NC(=O)c1c[c]cc(OCCl)c1 + [H] | 4.905 |
| trifluoromethyl | NC(=O)c1cccc(OCC(F)(F)F)c1 | NC(=O)c1c[c]cc(OCC(F)(F)F)c1 + [H] | 4.906 |

**Proton affinity**

| substituent | molecule | product | proton affinity (eV) |
| --- | --- | --- | --- |
| chloro | CC#CCC(=S)OCCl | CC#CCC(=S)[OH+]CCl | 7.752 |
| cyanomethyl | CC#CCC(=S)OCCC#N | CC#CCC(=S)[OH+]CCC#N | 7.887 |
| mercapto | CC#CCC(=S)OCS | CC#CCC(=S)[OH+]CS | 7.976 |
| H | CC#CCC(=S)OC | CC#CCC(=S)[OH+]C | 7.980 |
| ethynyl | C#CCOC(=S)CC#CC | C#CC[OH+]C(=S)CC#CC | 8.002 |
| dimethylphosphino | CC#CCC(=S)OCP(C)C | CC#CCC(=S)[OH+]CP(C)C | 8.205 |